# Computed heats of reaction (isolated molecules, 298.15 K, machine-learned potential, ±0.7 kcal/mol)

reaction                                                           type                                                   heat of reaction (kcal/mol)  Gibbs energy of reaction (kcal/mol)
O=C(O)C1CCCC1F + ClCl = O=C(O)C1(Cl)CCCC1F + Cl                    chlorination of a saturated carbon                     -27.3                        -26.5
O=C(O)C1CCCC1F + CN = CNC(=O)C1CCCC1F + O                          condensation of the acid with methylamine              -7.3                         -6.7
O=C(O)C1CCCC1N[N+](=O)[O-] + CO = COC(=O)C1CCCC1N[N+](=O)[O-] + O  esterification with methanol                           -5.4                         -4.0
O=C(O)C1CCCC1N[N+](=O)[O-] + C = CC1CCCC1N[N+](=O)[O-] + O=CO      exchange of groups with methane                        9.6                          6.8
O=C(O)C1CCCC1c1ccccc1 + ClCl = O=C(O)C1CCC(Cl)C1c1ccccc1 + Cl      chlorination of a saturated carbon                     -30.8                        -30.2
O=C(O)C1CCCC1c1ccccc1 + CN = CNC(=O)C1CCCC1c1ccccc1 + O            condensation of the acid with methylamine              -8.1                         -7.5
O=C(OO)C1CCCC1c1ccccc1 + ClCl = O=C(OO)C1CCCC1c1cccc(Cl)c1 + Cl    chlorination of the aromatic ring                      -29.5                        -28.8
O=C(OO)C1CCCC1c1ccccc1 + CSC = O=C(O)C1CCCC1c1ccccc1 + CS(C)=O     oxidation of dimethyl sulfide by the hydroperoxide     -46.9                        -46.6
O=CC1CCCC1Br + [H][H] = OCC1CCCC1Br                                hydrogenation of the C=O bond                          -18.3                        -9.4
O=CC1CCCC1Br + N = NC1CCCC1C=O + Br                                exchange of bromine for amino                          4.6                          5.0
O=CC1CCCC1C(F)(F)F + C = CC1CCCC1C=O + FC(F)F                      exchange of groups with methane                        10.5                         8.4
O=CC1CCCC1C(F)(F)F + CO = COC(O)C1CCCC1C(F)(F)F                    addition of methanol to the carbonyl group             -11.9                        1.1
O=CC1CCCC1C1CC1 + NO = ON=CC1CCCC1C1CC1 + O                        oxime formation                                        -12.9                        -11.9
O=CC1CCCC1C1CC1 + ClCl = O=CC1CCC(Cl)C1C1CC1 + Cl                  chlorination of a saturated carbon                     -32.0                        -31.2
O=CC1CCCC1CO + ClCl = O=CC1CCC(Cl)C1CO + Cl                        chlorination of a saturated carbon                     -30.8                        -29.9
O=CC1CCCC1CO + OO = O=C(O)C1CCCC1CO + O                            oxidation of the C(=O)-H group with hydrogen peroxide  -88.5                        -86.9
O=CC1CCCC1Cc1ccccc1 + [H][H] = OCC1CCCC1Cc1ccccc1                  hydrogenation of the C=O bond                          -16.5                        -7.7
O=CC1CCCC1Cc1ccccc1 + CO = COC(O)C1CCCC1Cc1ccccc1                  addition of methanol to the carbonyl group             -12.2                        1.3
O=CC1CCCC1Cl + ClCl = O=CC1CCC(Cl)C1Cl + Cl                        chlorination of a saturated carbon                     -29.8                        -29.2
O=CC1CCCC1Cl = O=CC1=CCCC1 + Cl                                    loss of hydrogen chloride                              9.6                          -1.1
O=CC1CCCC1c1ccccc1 + O = OC(O)C1CCCC1c1ccccc1                      hydration of the carbonyl group                        -7.3                         4.1
O=CC1CCCC1c1ccccc1 + CO = COC(O)C1CCCC1c1ccccc1                    addition of methanol to the carbonyl group             -12.6                        0.3
O=NOC1CCCC1 + O = OC1CCCC1 + O=NO                                  hydrolysis of the nitrite                              5.7                          4.7
O=NOC1CCCC1 + ClCl = O=NOC1(Cl)CCCC1 + Cl                          chlorination of a saturated carbon                     -31.6                        -30.4